# Calculated tautomers (isolated molecules, 298.15 K, machine-learned potential, ±0.03 eV)

| tautomer A | tautomer B | ΔH (A to B) (eV) | ΔG (A to B) (eV) |
| --- | --- | --- | --- |
| O=C(O)c1cccc(C(=O)NCBr)c1 | O=C(O)c1cccc(C(O)=NCBr)c1 | 0.522 | 0.528 |
| O=C(O)c1cccc(C(=O)NCC(F)(F)F)c1 | O=C(O)c1cccc(C(O)=NCC(F)(F)F)c1 | 0.612 | 0.609 |
| O=C(O)c1cccc(C(=O)NCF)c1 | O=C(O)c1cccc(C(O)=NCF)c1 | 0.486 | 0.498 |
| O=C(O)c1cccc(C(=O)NC[N+](=O)[O-])c1 | O=C(O)c1cccc(C(=O)NC=[N+]([O-])O)c1 | 0.451 | 0.437 |
| O=C(O)c1cccc(C(=O)NC[N+](=O)[O-])c1 | O=C(O)c1cccc(C(O)=NC=[N+]([O-])O)c1 | 0.700 | 0.729 |
| O=C(O)c1cccc(C(=O)NC[N+](=O)[O-])c1 | O=C(O)c1cccc(C(O)=NC[N+](=O)[O-])c1 | 0.559 | 0.588 |
| O=CCNC(=O)c1cccc(-c2ccccc2)c1 | O=C(NC=CO)c1cccc(-c2ccccc2)c1 | 0.182 | 0.222 |
| O=CCNC(=O)c1cccc(-c2ccccc2)c1 | OC=CN=C(O)c1cccc(-c2ccccc2)c1 | 0.678 | 0.699 |
| O=CCNC(=O)c1cccc(-c2ccccc2)c1 | O=CCN=C(O)c1cccc(-c2ccccc2)c1 | 0.625 | 0.654 |
| O=CCNC(=O)c1cccc(Br)c1 | O=CCN=C(O)c1cccc(Br)c1 | 0.608 | 0.634 |
| O=CCNC(=O)c1cccc(Br)c1 | O=C(NC=CO)c1cccc(Br)c1 | 0.192 | 0.230 |
| O=CCNC(=O)c1cccc(Br)c1 | OC=CN=C(O)c1cccc(Br)c1 | 0.667 | 0.682 |